Computed proton affinities (isolated molecules, 298.15 K, ±2 kJ/mol)

**C=C(C)C#N**

ion formed,atom,proton affinity (kJ/mol)
C=C(C)C#[NH+],N,795

**CC(=O)OCOC(=O)c1cccc(N(C)C)c1**

ion formed,atom,proton affinity (kJ/mol)
CC(=O)OCOC(=O)c1cccc([NH+](C)C)c1,N,935
CC(=O)OCOC(=[OH+])c1cccc(N(C)C)c1,O,902

**CC(=O)ON1CCC(C(=O)O)C1**

ion formed,atom,proton affinity (kJ/mol)
CC(=O)O[NH+]1CCC(C(=O)O)C1,N,940
CC(=[OH+])ON1CCC(C(=O)O)C1,O,893

**O=C(O)c1cccc([N+](=O)[O-])n1**

ion formed,atom,proton affinity (kJ/mol)
O=C(O)c1cccc([N+](=O)[O-])[nH+]1,N,859
O=[N+]([O-])c1cccc(C(O)=[OH+])n1,O,808
O=C([OH2+])c1cccc([N+](=O)[O-])n1,O,732

**CC(=O)C1CCN(N(C)C)C(=O)C1**

ion formed,atom,proton affinity (kJ/mol)
CC(=O)C1CCN([NH+](C)C)C(=O)C1,N,971
CC(=O)C1CCN(N(C)C)C(=[OH+])C1,O,969